Bond strengths of CC(=O)c1ccc2ccc(CO)nc2c1, calculated (gas phase, 298.15 K, ±0.03 eV)

bond: radicals formed; bond dissociation enthalpy (eV)
C-H: CC(=O)c1ccc2ccc([CH]O)nc2c1 + [H]; 3.418
C-O: [CH2]c1ccc2ccc(C(C)=O)cc2n1 + [OH]; 3.673
C-C: [CH3] + O=[C]c1ccc2ccc(CO)nc2c1; 3.715
C-H: [CH2]C(=O)c1ccc2ccc(CO)nc2c1 + [H]; 4.190
C-C: CC(=O)c1ccc2cc[c]nc2c1 + [CH2]O; 4.233
C-C: C[C]=O + OCc1ccc2cc[c]cc2n1; 4.255
O-H: CC(=O)c1ccc2ccc(C[O])nc2c1 + [H]; 4.644
C-H: CC(=O)c1ccc2[c]cc(CO)nc2c1 + [H]; 4.895
C-H: CC(=O)c1c[c]c2ccc(CO)nc2c1 + [H]; 4.898
C-H: CC(=O)c1ccc2c[c]c(CO)nc2c1 + [H]; 4.922
C-H: CC(=O)c1[c]cc2ccc(CO)nc2c1 + [H]; 4.923
C-H: CC(=O)c1[c]c2nc(CO)ccc2cc1 + [H]; 4.944